Computed electron affinities of radicals (isolated molecules, 298.15 K, ±1.9 kJ/mol):

radical: anion, electron affinity (kJ/mol)
O=C1OC(F)C[C]1F: O=C1OC(F)C[C-]1F, 197
O=C1OC(O)C[C]1CO: O=C1OC(O)C[C-]1CO, 210
O=C1OC(O)C[C]1F: O=C1OC(O)C[C-]1F, 188
O=C1OC([S])CC1Br: O=C1OC([S-])CC1Br, 295
O=C1OC(S)C[C]1Br: O=C1OC(S)C[C-]1Br, 226
O=C1OC([S])CC1Cl: O=C1OC([S-])CC1Cl, 297
O=C1OC(S)C[C]1Cl: O=C1OC(S)C[C-]1Cl, 213
O=C1OC([S])CC1O: O=C1OC([S-])CC1O, 287
O=C1OC(S)C[C]1O: O=C1OC(S)C[C-]1O, 152
[O]C1CC(S)OC1=O: O=C1OC(S)CC1[O-], 277
O=C[C]1CC(S)OC1=O: O=C[C-]1CC(S)OC1=O, 300
O=CC1CC([S])OC1=O: O=CC1CC([S-])OC1=O, 295
O=C[C]1CCC(=O)O1: O=C[C-]1CCC(=O)O1, 182
O=CC1C[CH]C(=O)O1: O=CC1C[CH-]C(=O)O1, 208